Computed enthalpies of isomers (isolated molecules, 298.15 K)

**C9H6N8O4 (±4 kJ/mol)**

| isomer | enthalpy above the lowest of these (kJ/mol) |
| --- | --- |
| O=C(Oc1nc[nH]c1C(=O)Nc1conn1)c1nc[nH]n1 | 0.0 |
| C#Cc1nc(OC(=O)c2nc[nH]n2)c(NN)nc1[N+](=O)[O-] | 422.7 |

**C11H19N3O3Si (±1.2 kJ/mol)**

| isomer | enthalpy above the lowest of these (kJ/mol) |
| --- | --- |
| CC(=O)N[C@H]([C@H](/C=N/O)c1ncco1)[Si](C)(C)C | 0.0 |
| CC(=O)N[C@H]([C@@H](/C=N\O)c1ncco1)[Si](C)(C)C | 1.7 |
| CC(=O)N[C@H]([C@@H](/C=N/O)c1ncco1)[Si](C)(C)C | 4.0 |
| CC(=O)N[C@H]([C@H](/C=N\O)c1ncco1)[Si](C)(C)C | 5.3 |

**C5H12OSSi (±1.5 kJ/mol)**

| isomer | enthalpy above the lowest of these (kJ/mol) |
| --- | --- |
| C[Si](C)(C)O/C=C\S | 0.0 |
| C[Si](C)(C)CC(=O)S | 13.8 |
| C[Si](C)(C)[C@H]1O[C@@H]1S | 182.8 |
| CCCOC(=S)C[SiH3] | 195.3 |

**C10H15F3N3OP (±3 kJ/mol)**

| isomer | enthalpy above the lowest of these (kJ/mol) |
| --- | --- |
| CP(C)c1nc(CN)c(N)cc1OCC(F)(F)F | 0.0 |
| C[P@](CC(C)(C)C)c1nc(O)nnc1C(F)(F)F | 60.9 |

**C8H12FNO2 (±0.9 kJ/mol)**

| isomer | enthalpy above the lowest of these (kJ/mol) |
| --- | --- |
| C=C[C@H](CF)OC/C=C/C(N)=O | 0.0 |
| C=C[C@H](CF)OC/C=C\C(N)=O | 4.0 |

**C4H6O2 (±1.2 kJ/mol)**

| isomer | enthalpy above the lowest of these (kJ/mol) |
| --- | --- |
| CC(=O)/C=C\O | 0.0 |
| C=COC(C)=O (vinyl acetate) | 14.9 |
| C=CC(=O)OC | 25.7 |